# Computed geometry (isolated molecules, Å, at the energy minimum)

## N[C@@H]1O[C@@H]1OC(F)(F)F, C3H4F3NO2

Rotational constants (GHz): 3.429, 1.032, 0.964

13
C3H4F3NO2
O 0.387 -0.956 1.159
H -1.365 -1.053 -0.035
O 0.046 0.228 -0.873
H 0.733 1.640 2.444
H -1.100 0.085 2.276
F 0.797 0.202 -2.896
F 0.966 -1.607 -1.736
C -0.519 -0.434 0.232
N 0.263 1.501 1.563
C -0.374 0.259 1.494
H 0.905 1.647 0.798
F -0.952 -0.977 -2.455
C 0.214 -0.536 -1.972

## C=C(/C=C\[N+](=O)[O-])[S@@](C)=O, C5H7NO3S

Rotational constants (GHz): 2.519, 0.664, 0.640

17
C5H7NO3S
H -0.947 1.311 1.560
N -1.050 -2.088 -0.053
H -1.267 2.924 0.843
O -1.199 -3.300 -0.133
O -1.233 -1.415 0.949
H 2.030 -1.448 0.480
O 1.583 2.399 1.123
C -0.645 -1.424 -1.286
H -1.614 1.444 -0.095
H 0.406 0.011 -2.305
H -1.071 -1.895 -2.156
C 0.208 -0.401 -1.322
C 1.808 -0.396 0.591
C -0.962 1.900 0.647
H 2.320 0.183 1.348
C 0.921 0.208 -0.196
S 0.714 1.985 0.003

## C#C[C@@H]1N[C@@H]2N[C@H](/N=C/C3CC3)N[C@@H]2C[C@@H]1N(C)C, C14H23N5

Rotational constants (GHz): 0.907, 0.158, 0.150

42
C14H23N5
C -5.304 -2.314 0.875
H 1.388 3.202 -0.155
C 4.598 0.544 -0.188
C 1.492 2.666 2.987
C 1.243 2.251 0.363
C 1.412 2.482 1.799
H 1.408 -0.252 1.081
C 0.564 -0.356 -0.906
C 2.292 1.234 -0.186
H 1.578 2.828 4.033
N 3.614 1.448 0.388
H -0.461 -1.427 0.495
C -0.320 0.917 -0.986
H -4.850 -1.375 1.154
H -0.513 1.366 0.968
H -0.099 1.481 -1.898
N -1.667 0.383 -0.964
H 5.069 2.929 0.552
N -0.333 -1.440 -0.513
H 4.394 -0.487 0.085
H -3.499 -3.423 1.475
C -1.611 -1.070 -1.086
H -1.640 -1.401 -2.137
H 4.077 3.070 -0.912
C -4.491 -3.545 1.068
H 3.422 3.524 0.680
H 0.942 -0.577 -1.909
C 1.736 -0.166 0.041
C -3.541 -2.337 -0.984
H -5.349 -3.536 -0.983
C -4.685 -2.994 -0.327
H 4.637 0.616 -1.287
H -6.375 -2.382 0.982
H -2.298 0.828 -1.613
H -3.468 -2.441 -2.072
H -4.998 -4.467 1.307
H 5.580 0.802 0.205
H 2.345 1.402 -1.280
N -2.677 -1.676 -0.327
H 2.475 -0.942 -0.132
C 4.060 2.815 0.160
N -0.148 1.822 0.141

## C#C[C@@H]1N[C@H]2N[C@@H](/N=C/C3CC3)N[C@@H]2C[C@@H]1N(C)C, C14H23N5

Rotational constants (GHz): 0.738, 0.179, 0.157

42
C14H23N5
H 2.245 2.379 -0.482
C 0.328 -0.199 0.276
C -2.721 0.641 4.052
H -4.131 -0.299 2.616
N 0.820 -0.725 -3.417
H -0.347 -2.429 -3.003
H -0.107 -2.069 -4.704
H -4.855 1.056 3.597
H 2.420 0.147 0.469
C 3.053 0.404 -1.989
N 1.495 1.710 -0.614
H -1.253 -1.100 -3.758
N -0.467 0.772 3.268
H -1.664 -0.852 2.839
H 0.996 -1.592 1.596
H 1.045 -0.375 -5.453
H 1.938 0.739 -4.436
C 1.000 0.197 -4.529
C 1.494 0.743 0.456
H -2.586 1.609 4.509
C -4.092 0.298 3.515
C 4.170 -0.049 -2.031
H -0.374 -1.678 -1.115
H 1.334 -0.227 3.268
H -4.032 -0.049 5.707
C 1.714 1.015 -1.895
C 0.596 -0.029 -2.153
H -0.571 0.421 0.191
H 1.640 1.780 -2.666
H -3.315 -1.396 4.711
H 0.612 2.045 1.726
H 1.385 -1.631 -0.943
H 0.174 0.922 -4.614
C -3.604 -0.357 4.765
H 5.147 -0.460 -2.076
N 1.291 1.292 1.786
C -1.555 0.120 3.330
N 0.279 -0.877 1.570
H -0.341 0.556 -2.198
C 0.480 -1.018 -0.980
C 0.643 0.189 2.535
C -0.283 -1.622 -3.728

## CN[C@@](F)(O[C@@H](C)C(F)F)[P@](c1nn[nH]n1)[C@H](Cl)C(SC)SC, C10H18ClF3N5OPS2

Rotational constants (GHz): 0.220, 0.195, 0.147

41
C10H18ClF3N5OPS2
C -0.644 0.217 -2.091
H 0.972 -1.465 2.156
F -2.501 2.544 2.452
H -1.573 2.997 -2.081
S -1.885 0.902 -3.235
N -0.006 -1.710 2.259
N 2.241 -1.211 0.234
H 0.670 2.374 1.517
C 0.312 1.808 2.374
N 2.220 -2.640 -1.475
C -1.442 2.638 -3.099
H -2.854 1.102 1.118
S 1.065 0.469 -2.653
H 2.645 1.904 -1.662
H 1.009 2.524 -1.376
C -1.021 -1.243 -1.851
C 1.628 1.629 -1.388
C -0.677 -1.265 1.087
C -2.040 1.734 1.467
F -2.045 -1.483 1.292
C -0.178 -3.116 2.620
H 4.243 -2.447 -1.708
H -1.199 0.335 2.819
H -2.110 3.183 -3.763
H 0.314 -3.282 3.575
O -0.466 0.078 0.894
N 3.476 -1.336 -0.181
F -1.657 2.536 0.434
H -0.415 2.782 -3.430
N 3.421 -2.176 -1.194
C -0.858 0.938 1.980
C 1.478 -1.994 -0.578
H 0.234 -3.814 1.886
H -0.741 0.744 -1.146
H -1.237 -3.326 2.740
H 1.637 1.157 -0.409
P -0.313 -2.279 -0.471
H 0.017 2.504 3.156
H 1.120 1.181 2.743
Cl -0.743 -2.207 -3.338
H -2.098 -1.286 -1.672

## CN(C)[C@@H]1CN=NN1, C4H10N4

Rotational constants (GHz): 3.971, 1.676, 1.609

18
C4H10N4
H -1.252 -1.615 -0.294
H 1.497 -0.716 2.278
N -1.452 1.035 -1.705
C 1.091 -1.052 1.325
C 0.334 -0.251 -0.810
H 1.143 -0.858 -1.210
H 0.348 0.776 -2.721
C -0.337 0.867 1.248
N -0.941 -0.963 -0.998
H 0.456 1.877 -1.334
H -1.264 0.300 1.403
N -1.931 -0.037 -1.287
N 0.683 0.104 0.546
H 1.867 -1.599 0.793
C 0.024 0.949 -1.695
H -0.583 1.772 0.698
H 0.263 -1.743 1.542
H 0.054 1.153 2.223